Distorted molecules: computed positions (Å) and forces (eV/Å, ±0.009); atoms in the order of the SMILES, hydrogens last

O=C(/C=C(\O)[N+](=O)[O-])CCF

Energy above the relaxed shape: 2.992 eV

17
positions, forces
O -0.573 -0.747 -1.229 -0.148 -1.949 -1.880
C 0.170 -0.272 -0.367 0.530 -4.040 -3.399
C -0.431 0.738 0.214 11.594 4.357 10.737
C -1.465 1.387 0.214 -7.594 2.396 -2.195
O -2.343 0.986 -0.658 -2.311 0.390 -0.964
N -1.934 2.554 1.005 0.545 0.062 0.361
O -1.175 2.969 1.868 0.002 -0.065 -0.056
O -3.028 3.001 0.729 0.127 -0.220 -0.112
C 1.554 -0.835 -0.156 -0.026 0.396 0.347
C 1.641 -2.300 -0.500 -0.094 -0.001 -0.006
F 0.911 -3.022 0.430 0.007 -0.001 0.000
H 0.391 1.286 1.202 -2.356 -1.491 -2.777
H -1.906 0.210 -1.110 -0.214 0.102 -0.028
H 2.232 -0.270 -0.802 -0.012 0.012 0.010
H 1.874 -0.666 0.872 -0.006 0.012 -0.023
H 1.221 -2.499 -1.482 -0.026 -0.007 -0.024
H 2.672 -2.647 -0.456 -0.018 0.048 0.005

COc1ccc(N[C@H](C(=O)O)[S@](C)=O)cc1

Energy above the relaxed shape: 0.298 eV

29
positions, forces
C -3.257 1.898 2.920 -0.589 -0.499 2.133
O -3.139 0.499 2.718 0.271 0.587 -0.506
C -2.175 0.169 1.816 -0.195 -1.326 0.594
C -1.343 1.023 1.167 0.753 0.000 -0.813
C -0.378 0.517 0.272 1.505 0.909 -1.207
C -0.211 -0.844 0.035 -0.700 0.337 0.787
N 0.774 -1.427 -0.791 -0.257 0.874 0.538
C 1.335 -0.678 -1.848 0.344 0.369 -0.362
C 1.146 -1.373 -3.199 0.382 -0.377 -0.086
O 0.466 -2.369 -3.264 0.302 0.604 -0.423
O 1.814 -0.830 -4.230 -0.607 -0.501 0.385
S 3.150 -0.474 -1.582 0.063 0.365 0.836
C 3.044 0.592 -0.107 -0.848 0.522 -0.611
O 3.583 0.439 -2.682 0.120 0.111 -0.329
C -1.085 -1.702 0.756 1.440 -1.237 -1.292
C -2.003 -1.214 1.618 -1.324 0.100 0.744
H -2.345 2.309 3.366 -0.053 -0.054 -0.140
H -3.517 2.441 2.046 -0.211 0.313 -0.952
H -4.071 1.985 3.668 0.490 0.151 -0.518
H -1.385 2.072 1.310 -0.075 0.699 0.048
H 0.301 1.263 -0.275 -1.210 -1.114 1.017
H 0.473 -2.310 -1.135 -0.217 -0.801 -0.304
H 0.969 0.347 -1.959 -0.109 -0.050 0.167
H 2.481 -0.185 -3.900 -0.074 0.009 0.056
H 4.037 0.817 0.240 0.454 -0.133 -0.009
H 2.555 1.544 -0.409 0.330 -0.650 0.036
H 2.458 0.121 0.673 -0.013 -0.226 0.047
H -0.970 -2.794 0.573 -0.251 0.895 0.342
H -2.683 -1.874 2.159 0.277 0.121 -0.177

C[C@H]1O[C@@H]1Cc1ccccc1

Energy above the relaxed shape: 8.020 eV

23
positions, forces
C -1.827 -3.434 -0.720 -5.921 1.474 6.371
C -1.655 -1.973 -0.900 0.948 -0.151 -7.124
O -1.838 -0.862 -0.103 -2.367 -0.133 1.485
C -0.519 -1.266 -0.351 -1.317 -4.381 4.017
C 0.313 -0.350 -0.830 5.871 7.001 -7.942
C 0.890 0.846 0.145 -21.550 -6.319 -5.904
C -0.323 1.597 0.468 8.874 2.141 3.877
C 0.104 2.621 1.337 -2.913 2.847 2.904
C 1.394 2.955 1.749 1.233 -9.606 -9.963
C 2.482 2.091 1.010 -0.002 5.700 6.389
C 2.026 1.103 0.227 17.975 1.846 0.822
H -1.608 -3.596 0.417 -0.480 -0.171 -1.723
H -2.990 -3.746 -0.840 2.663 0.682 0.180
H -1.275 -4.107 -1.200 2.575 -1.931 -2.590
H -1.908 -1.772 -2.159 0.785 0.033 3.497
H -0.048 -1.689 0.541 -0.537 -0.747 0.160
H -0.289 0.124 -1.836 1.335 -0.368 2.722
H 1.246 -0.653 -1.495 -1.585 -0.424 1.771
H -1.244 1.570 0.138 -4.286 -1.077 -1.611
H -0.648 3.298 1.998 1.040 -1.613 -2.072
H 1.610 3.515 2.447 2.009 5.742 6.598
H 3.592 2.163 1.453 -2.545 -0.049 -1.615
H 2.962 0.591 -0.149 -1.805 -0.498 -0.249

COC(=O)[C@H]1CC[C@H](C(F)(F)F)C1=O

Energy above the relaxed shape: 0.568 eV

23
positions, forces
C -1.799 -0.367 -3.553 0.001 -0.029 -0.011
O -0.763 -0.512 -2.572 0.023 0.002 0.004
C -0.767 0.423 -1.620 -0.085 -0.012 0.020
O -1.528 1.356 -1.586 0.031 -0.016 -0.001
C 0.275 0.145 -0.571 0.270 -0.168 0.138
C 0.874 1.378 0.094 0.010 -0.019 0.046
C 1.372 0.863 1.448 -1.128 0.309 0.585
C 0.180 -0.036 1.966 6.932 -4.428 -4.763
C 0.763 -1.207 2.798 -0.901 0.903 0.156
F 1.617 -2.014 2.151 -0.314 0.474 -0.141
F -0.228 -1.959 3.265 -0.007 -0.300 0.125
F 1.421 -0.707 3.853 0.149 -0.080 0.060
C -0.341 -0.633 0.598 -0.743 0.587 0.784
O -1.180 -1.486 0.515 0.163 -0.104 -0.119
H -1.703 0.587 -4.062 -0.003 0.011 -0.005
H -1.660 -1.190 -4.244 -0.001 0.018 0.015
H -2.772 -0.425 -3.074 -0.005 0.006 0.001
H 1.051 -0.501 -0.990 0.000 0.041 -0.035
H 1.667 1.830 -0.497 0.004 0.000 -0.019
H 0.086 2.119 0.228 0.009 0.002 -0.001
H 2.307 0.316 1.318 -0.240 -0.264 0.146
H 1.547 1.660 2.164 0.164 0.143 -0.080
H -0.517 0.427 2.439 -4.333 2.926 3.096

CC(=O)CCC(=O)OC(=O)CP(C)C

Energy above the relaxed shape: 0.853 eV

29
positions, forces
C -2.394 -3.480 0.449 0.007 -0.022 0.045
C -1.562 -2.229 0.457 0.061 0.024 -0.034
O -0.594 -2.091 -0.260 -0.041 -0.023 0.021
C -1.992 -1.130 1.407 -0.028 0.007 -0.021
C -1.247 0.164 1.146 -0.004 -0.023 -0.015
C -1.611 0.697 -0.216 -0.046 -0.031 -0.012
O -2.630 0.443 -0.785 0.027 0.006 0.016
O -0.685 1.474 -0.896 0.027 0.014 -0.006
C 0.243 2.253 -0.251 -0.049 0.001 -0.019
O 0.187 2.522 0.918 0.010 -0.007 -0.001
C 1.301 2.695 -1.201 -0.079 -0.213 -0.051
P 2.754 1.530 -1.333 1.257 1.861 0.087
C 2.076 0.020 -1.911 -4.165 -1.563 4.677
C 3.117 1.235 0.442 -0.165 -0.263 -0.139
H -2.568 -3.833 1.466 0.003 0.010 -0.029
H -1.907 -4.249 -0.142 0.000 0.002 0.004
H -3.366 -3.248 0.016 -0.023 0.003 -0.011
H -1.802 -1.477 2.425 0.002 -0.003 0.018
H -3.070 -0.991 1.317 0.010 0.004 0.004
H -0.173 0.013 1.207 0.012 0.003 -0.002
H -1.502 0.925 1.880 -0.002 0.012 0.019
H 0.892 2.808 -2.202 -0.013 0.015 -0.011
H 1.695 3.649 -0.857 0.054 -0.048 0.000
H 2.707 -0.807 -1.870 1.449 -1.078 -0.492
H 1.205 -0.398 -1.031 2.210 1.102 -2.178
H 1.433 0.052 -2.728 -0.508 0.244 -1.814
H 3.474 2.154 0.902 -0.013 0.030 -0.085
H 2.254 0.875 1.002 -0.022 -0.040 0.018
H 3.912 0.493 0.503 0.028 -0.020 0.014

C[S@](=O)C/C(=N/O)C(C)(C)C

Energy above the relaxed shape: 0.392 eV

26
positions, forces
C 2.594 -1.607 0.899 0.038 -0.011 0.014
S 1.078 -2.447 0.449 -0.018 0.007 -0.007
O 0.956 -2.322 -1.025 0.006 -0.003 0.008
C -0.096 -1.285 1.238 0.081 -0.085 0.119
C -0.054 0.127 0.721 1.585 -0.952 2.454
N 0.733 0.852 1.433 0.228 0.110 0.269
O 0.856 2.174 0.985 -0.061 -0.086 -0.051
C -0.794 0.529 -0.403 -3.640 1.817 -5.421
C 0.105 0.945 -1.632 0.372 -0.308 0.888
C -1.766 1.747 -0.140 0.637 -0.419 0.693
C -1.758 -0.568 -1.008 0.660 -0.008 0.844
H 2.675 -1.554 1.983 -0.003 0.002 -0.008
H 3.398 -2.211 0.486 -0.022 0.013 0.002
H 2.599 -0.610 0.464 0.000 -0.004 -0.004
H -1.069 -1.748 1.100 -0.008 0.010 -0.008
H 0.164 -1.306 2.296 0.002 -0.003 -0.010
H 1.450 2.547 1.639 0.022 0.004 0.038
H 0.710 0.084 -1.916 0.062 0.047 -0.071
H 0.756 1.765 -1.340 0.090 0.020 -0.091
H -0.476 1.259 -2.501 -0.248 -0.095 0.298
H -2.434 1.483 0.682 -0.056 0.104 0.031
H -2.384 1.988 -1.006 0.239 -0.297 -0.089
H -1.202 2.629 0.142 -0.074 0.062 0.029
H -2.515 -0.842 -0.271 -0.050 -0.087 -0.026
H -2.282 -0.213 -1.895 0.231 0.263 0.135
H -1.180 -1.447 -1.283 -0.075 -0.101 -0.035

C=C(C)CSSCc1ccc(C)cc1

Energy above the relaxed shape: 9.535 eV

30
positions, forces
C 2.016 1.830 -0.571 -9.971 5.958 -3.123
C 2.524 0.786 -0.170 -0.905 -6.504 3.065
C 3.905 0.777 -0.162 7.329 -4.542 0.527
C 1.654 -0.315 0.421 23.709 -6.475 -3.835
S 1.927 -2.110 -0.412 -1.085 2.734 -0.268
S 1.176 -1.618 -2.294 1.982 0.260 0.117
C -0.506 -1.974 -2.160 -4.090 -2.311 1.508
C -1.317 -1.199 -1.063 -0.188 1.137 0.578
C -1.433 -1.641 0.253 -0.022 -5.498 -0.178
C -2.078 -1.028 1.287 -3.266 4.382 2.480
C -2.508 0.397 1.085 4.258 -3.131 -0.134
C -2.904 1.290 2.209 -4.456 -2.581 0.495
C -1.979 0.840 -0.151 -6.078 9.108 5.086
C -1.830 0.168 -1.205 5.264 -6.471 -5.783
H 0.712 1.829 -0.550 3.728 0.287 -0.120
H 2.360 2.644 -1.170 0.814 0.383 0.314
H 4.227 1.696 -0.573 0.907 0.765 -0.296
H 4.448 -0.142 -0.845 -1.651 2.355 1.599
H 4.489 0.582 0.879 -1.711 0.606 -2.080
H 0.906 -0.160 0.712 -19.777 4.002 6.344
H 2.305 -0.648 1.494 -1.738 0.890 -2.654
H -0.632 -3.153 -1.947 0.125 2.614 -0.458
H -1.066 -1.766 -3.104 0.935 -0.172 0.325
H -1.232 -2.784 0.446 0.149 2.260 -0.394
H -2.482 -1.371 2.339 1.526 -0.305 -2.333
H -2.762 0.698 3.238 0.072 2.031 -2.100
H -2.622 2.335 2.045 0.090 -0.430 0.634
H -4.181 1.201 2.052 3.185 0.822 0.816
H -2.360 2.060 -0.421 1.580 -3.061 1.021
H -1.336 0.591 -2.047 -0.715 0.890 -1.153